Reaction enthalpies from bond strengths, computed (isolated molecules, 298.15 K, bond dissociation enthalpies in kJ/mol, from a machine-learned potential, ±2 kJ/mol):

C=Cc1nccc(O)n1 + chlorine, ClCl -> hydrogen chloride, Cl + C=Cc1ncc(Cl)c(O)n1; broken H-C in C=Cc1nccc(O)n1 487, Cl-Cl in chlorine, ClCl 242; formed H-Cl in hydrogen chloride, Cl 431, C-Cl in C=Cc1ncc(Cl)c(O)n1 406; ΔH 729 - 837 = -108 kJ/mol

C=Cc1nccc(S)n1 + ammonia, N -> C=CN + Sc1ccncn1; broken C-C in C=Cc1nccc(S)n1 481, N-H in ammonia, N 449; formed C-N in C=CN 427, C-H in Sc1ccncn1 456; ΔH 930 - 883 = 47 kJ/mol

CCc1ccnc(O)n1 + chlorine, ClCl -> chloromethane, CCl + Oc1nccc(CCl)n1; broken C-C in CCc1ccnc(O)n1 336, Cl-Cl in chlorine, ClCl 242; formed C-Cl in chloromethane, CCl 350, C-Cl in Oc1nccc(CCl)n1 302; ΔH 578 - 652 = -74 kJ/mol